## Computed heats of reaction (isolated molecules, 298.15 K, from a machine-learned potential, ±0.03 eV)

reaction: type; reaction enthalpy (eV)
- c1cc2[nH]ccc2cn1 + nitric acid, O[N+](=O)[O-] → O=[N+]([O-])c1cc2cnccc2[nH]1 + water, O: nitration of the aromatic ring with nitric acid; -1.244
- c1cc2[nH]ccc2cn1 + chlorine, ClCl → Clc1c[nH]c2ccncc12 + hydrogen chloride, Cl: chlorination of the aromatic ring; -1.150
- c1cc2[nH]ccc2cn1 + nitric acid, O[N+](=O)[O-] → O=[N+]([O-])c1cncc2cc[nH]c12 + water, O: nitration of the aromatic ring with nitric acid; -1.400
- c1cc2[nH]ccc2cn1 + chlorine, ClCl → Clc1cc2cnccc2[nH]1 + hydrogen chloride, Cl: chlorination of the aromatic ring; -1.179
- c1cc2[nH]cnc2nn1 + chlorine, ClCl → Clc1cnnc2nc[nH]c12 + hydrogen chloride, Cl: chlorination of the aromatic ring; -1.240
- c1cc2[nH]cnc2nn1 + nitric acid, O[N+](=O)[O-] → O=[N+]([O-])c1nc2nnccc2[nH]1 + water, O: nitration of the aromatic ring with nitric acid; -0.998
- c1cc2[nH]cnc2nn1 + nitric acid, O[N+](=O)[O-] → O=[N+]([O-])c1cnnc2nc[nH]c12 + water, O: nitration of the aromatic ring with nitric acid; -1.243
- c1cc2[nH]cnc2nn1 + chlorine, ClCl → Clc1nc2nnccc2[nH]1 + hydrogen chloride, Cl: chlorination of the aromatic ring; -1.195
- c1cc2[nH]ncc2cn1 + nitric acid, O[N+](=O)[O-] → O=[N+]([O-])c1nccc2[nH]ncc12 + water, O: nitration of the aromatic ring with nitric acid; -1.240
- c1cc2[nH]ncc2cn1 + chlorine, ClCl → Clc1nccc2[nH]ncc12 + hydrogen chloride, Cl: chlorination of the aromatic ring; -1.367
- c1cc2[nH]ncc2cn1 + nitric acid, O[N+](=O)[O-] → O=[N+]([O-])c1n[nH]c2ccncc12 + water, O: nitration of the aromatic ring with nitric acid; -1.075
- c1cc2[nH]ncc2cn1 + chlorine, ClCl → Clc1n[nH]c2ccncc12 + hydrogen chloride, Cl: chlorination of the aromatic ring; -1.181
- c1cc2[nH]nnc2nn1 + chlorine, ClCl → Clc1cc2[nH]nnc2nn1 + hydrogen chloride, Cl: chlorination of the aromatic ring; -1.208
- c1cc2[nH]nnc2nn1 + nitric acid, O[N+](=O)[O-] → O=[N+]([O-])c1cnnc2nn[nH]c12 + water, O: nitration of the aromatic ring with nitric acid; -1.150
- c1cc2[nH]nnc2nn1 + chlorine, ClCl → Clc1cnnc2nn[nH]c12 + hydrogen chloride, Cl: chlorination of the aromatic ring; -1.198
- c1cc2[nH]nnc2nn1 + nitric acid, O[N+](=O)[O-] → O=[N+]([O-])c1cc2[nH]nnc2nn1 + water, O: nitration of the aromatic ring with nitric acid; -1.048
- c1cc2c(OCC3CCCCC3)cncc2cn1 + chlorine, ClCl → Clc1cncc2cncc(OCC3CCCCC3)c12 + hydrogen chloride, Cl: chlorination of the aromatic ring; -1.051
- c1cc2c(OCC3CCCCC3)cncc2cn1 + chlorine, ClCl → ClC1CCCC(COc2cncc3cnccc23)C1 + hydrogen chloride, Cl: chlorination of a saturated carbon; -1.310
- c1cc2c(OCC3CCCCC3)cncc2cn1 + nitric acid, O[N+](=O)[O-] → O=[N+]([O-])c1nccc2c(OCC3CCCCC3)cncc12 + water, O: nitration of the aromatic ring with nitric acid; -1.101
- c1cc2c(OCC3CCCCC3)cncc2cn1 + methane, C → methylcyclohexane, CC1CCCCC1 + COc1cncc2cnccc12: exchange of groups with methane; 0.266
- c1cc2c([nH]1)C(CNc1ccc3c(c1)OCCC3)OCC2 + nitric acid, O[N+](=O)[O-] → O=[N+]([O-])c1c[nH]c2c1CCOC2CNc1ccc2c(c1)OCCC2 + water, O: nitration of the aromatic ring with nitric acid; -1.413
- c1cc2c([nH]1)C(CNc1ccc3c(c1)OCCC3)OCC2 + methane, C → CC1OCCc2cc[nH]c21 + CNc1ccc2c(c1)OCCC2: exchange of groups with methane; 0.255
- c1cc2c([nH]1)C(CNc1ccc3c(c1)OCCC3)OCC2 + chlorine, ClCl → ClC1(CNc2ccc3c(c2)OCCC3)OCCc2cc[nH]c21 + hydrogen chloride, Cl: chlorination of a saturated carbon; -1.609
- c1cc2c([nH]1)C(CNc1ccc3c(c1)OCCC3)OCC2 + chlorine, ClCl → ClC(Nc1ccc2c(c1)OCCC2)C1OCCc2cc[nH]c21 + hydrogen chloride, Cl: chlorination of a saturated carbon; -1.516